(KF)10 clusters by shape (±0.017 eV), calculated

shape                         neighbours per atom  length × width × height (Å)  energy above the lowest of the shapes tried (eV)
stack of 2 rings of 10 atoms  3.0                  8.0 × 7.6 × 2.6              1.24
block of 2 × 2 × 5 atoms      3.6                  10.0 × 2.7 × 2.7             0.00
hollow cage                   3.0                  6.6 × 6.4 × 6.4              0.91

Lowest (Å):
atom,x,y,z
K,0.074,0.071,0.274
F,0.067,0.076,2.763
K,0.006,0.028,5.297
F,0.064,0.081,7.833
K,0.074,0.086,10.323
F,0.144,2.519,0.284
K,0.007,2.659,2.777
F,0.087,2.585,5.295
K,0.016,2.664,7.813
F,0.159,2.533,10.305
F,2.522,0.137,0.291
K,2.651,0.005,2.783
F,2.564,0.086,5.297
K,2.647,0.003,7.810
F,2.522,0.137,10.302
K,2.592,2.585,0.272
F,2.590,2.589,2.761
K,2.645,2.644,5.294
F,2.599,2.587,7.827
K,2.607,2.584,10.315


(LiBr)10 clusters by shape (machine-learned potential, ±1.7 kJ/mol)

| shape | neighbours per atom | length × width × height (Å) | energy above the lowest of the shapes tried (kJ/mol) |
| --- | --- | --- | --- |
| hollow cage | 3.0 | 8.7 × 4.3 × 4.1 | 12 |
| block of 2 × 2 × 5 atoms | 3.6 | 10.0 × 3.0 × 3.0 | 0 |
| stack of 2 rings of 10 atoms | 3.0 | 7.8 × 7.5 × 3.0 | 64 |

Lowest (Å):
Li (0.25, 0.25, 0.23); Br (-0.19, -0.20, 2.61); Li (0.18, 0.19, 5.04); Br (-0.22, -0.20, 7.46); Li (0.21, 0.25, 9.84); Br (-0.12, 2.65, 0.04); Li (0.12, 2.41, 2.53); Br (-0.20, 2.73, 5.04); Li (0.11, 2.41, 7.54); Br (-0.16, 2.65, 10.04); Br (2.66, -0.09, 0.04); Li (2.41, 0.14, 2.54); Br (2.73, -0.17, 5.05); Li (2.38, 0.14, 7.55); Br (2.61, -0.11, 10.05); Li (2.29, 2.31, 0.24); Br (2.73, 2.75, 2.61); Li (2.35, 2.38, 5.05); Br (2.71, 2.75, 7.49); Li (2.25, 2.30, 9.85)


(LiBr)6 clusters by shape (from a machine-learned potential, ±0.4 kcal/mol)

| shape | neighbours per atom | length × width × height (Å) | energy above the lowest (kcal/mol) |
| --- | --- | --- | --- |
| flat ring | 2.0 | 9.2 × 8.2 × 0.1 | 43.7 |
| block of 2 × 2 × 3 atoms | 3.3 | 5.0 × 3.1 × 2.9 | 1.5 |
| flat sheet | 2.7 | 11.7 × 3.2 × 0.0 | 27.0 |
| six-sided drum | 3.0 | 5.1 × 4.4 × 2.9 | 0.0 |

Lowest (Å):
Br 1.050 -2.205 0.518
Li -0.835 -1.046 1.524
Br -2.222 1.970 -1.942
Br 1.607 1.592 -1.613
Li -0.347 2.279 -0.339
Li 1.640 -0.830 -1.398
Li -0.821 -2.524 -1.091
Li -0.339 0.808 -2.951
Li -2.810 0.595 -0.025
Br -2.775 -1.829 0.181
Br -1.217 1.346 1.732
Br 0.050 -1.584 -3.158


(LiBr)8 clusters by shape (machine-learned potential, ±1.7 kJ/mol)

shape: stack of 2 rings of 8 atoms, block of 2 × 2 × 4 atoms, hollow cage
neighbours per atom: 3.0, 3.5, 3.0
length × width × height (Å): 6.0 × 5.9 × 3.0, 7.5 × 3.0 × 3.0, 6.5 × 4.4 × 4.4
energy above the lowest (kJ/mol): 27, 0, 2

Lowest (Å):
atom,x,y,z
Li,0.257,0.227,0.224
Br,-0.191,-0.205,2.600
Li,0.150,0.152,5.073
Br,-0.105,-0.103,7.559
Br,-0.108,2.631,0.005
Li,0.135,2.390,2.495
Br,-0.212,2.742,4.972
Li,0.230,2.308,7.351
Br,2.669,-0.109,0.027
Li,2.407,0.159,2.509
Br,2.747,-0.182,4.983
Li,2.301,0.261,7.357
Li,2.300,2.298,0.220
Br,2.730,2.756,2.595
Li,2.384,2.412,5.071
Br,2.637,2.673,7.556


(SrO)6 clusters by shape (machine-learned potential, ±0.4 kcal/mol)

shape: block of 2 × 2 × 3 atoms, flat ring, six-sided drum, flat sheet
neighbours per atom: 3.3, 2.0, 3.0, 2.7
length × width × height (Å): 4.7 × 2.6 × 2.5, 8.6 × 8.0 × 0.1, 4.7 × 4.1 × 2.4, 11.6 × 2.6 × 0.0
energy above the lowest (kcal/mol): 0.0, 167.9, 8.3, 94.8

Lowest (Å):
O 0.672 -1.197 -2.921
Sr 2.580 -0.644 -1.830
Sr -0.554 -1.738 -0.971
O 1.433 -0.907 0.222
Sr -0.108 0.925 -3.082
O 1.781 1.472 -1.958
O -1.556 -1.746 1.173
O -1.208 0.635 -1.007
Sr -2.354 0.371 1.046
Sr 0.335 -1.200 2.296
Sr 0.779 1.466 0.185
O -0.446 0.922 2.136


KCl clusters by size (errors not measured)

{"units": "2", "neighbours per atom": "2.0", "mean bond (Å)": "2.85", "binding energy per unit, from single units (kcal/mol)": "21.9"}
{"units": "3", "neighbours per atom": "2.3", "mean bond (Å)": "2.91", "binding energy per unit, from single units (kcal/mol)": "26.1"}
{"units": "4", "neighbours per atom": "3.0", "mean bond (Å)": "2.96", "binding energy per unit, from single units (kcal/mol)": "33.4"}
{"units": "5", "neighbours per atom": "3.4", "mean bond (Å)": "3.04", "binding energy per unit, from single units (kcal/mol)": "32.9"}
{"units": "6", "neighbours per atom": "3.3", "mean bond (Å)": "2.99", "binding energy per unit, from single units (kcal/mol)": "36.4"}
{"units": "8", "neighbours per atom": "3.5", "mean bond (Å)": "3.00", "binding energy per unit, from single units (kcal/mol)": "38.0"}